Calculated isomers (gas phase, 298.15 K):

C9H15NO3 (±0.2 kcal/mol)

| isomer | ΔH relative to the lowest isomer listed (kcal/mol) |
| --- | --- |
| CC(C)(C)[C@@H]1NC(=O)[C@H]1CC(=O)O | 0.0 |
| CC(C)(C)[C@@H]1NC(=O)[C@@H]1CC(=O)O | 4.2 |

C7H12O2 (±0.19 kcal/mol)

| isomer | ΔH relative to the lowest isomer listed (kcal/mol) |
| --- | --- |
| O=C[C@@H]1CC[C@H]1CCO | 0.0 |
| O=C[C@@H]1CC[C@@H]1CCO | 3.0 |

C16H23N5 (±0.9 kcal/mol)

| isomer | ΔH relative to the lowest isomer listed (kcal/mol) |
| --- | --- |
| C[C@@H](c1ccn[nH]1)[C@@H]1NCCCN1CNc1ccccc1 | 0.0 |
| c1nnc2ccc(CCC[C@@H]3CCCCNCC3)nc2n1 | 9.6 |
| CC(C)(C)C[C@@](C)(C/C=N/c1nn[nH]n1)c1ccccc1 | 14.2 |

C11H14O4 (±0.7 kcal/mol)

| isomer | ΔH relative to the lowest isomer listed (kcal/mol) |
| --- | --- |
| Cc1ccc(C(O)(O)CCC(=O)O)cc1 | 0.0 |
| O=C(O)CCC(O)(O)Cc1ccccc1 | 0.2 |
| CC(=O)OCC(O)(O)c1ccc(C)cc1 | 9.6 |
| COC(=O)CC(O)(O)Cc1ccccc1 | 10.5 |
| CO[C@@](O)(CC(=O)O)Cc1ccccc1 | 14.7 |
| CC(=O)CCC(O)(O)Oc1ccccc1 | 18.7 |
| CC(=O)CC(O)(O)COc1ccccc1 | 27.1 |
| COc1ccc(CC(O)(O)C(C)=O)cc1 | 29.5 |
| COc1ccc(CC(=O)[C@@H](O)CO)cc1 | 39.5 |
| CO[C@@](O)(COc1ccccc1)C(C)=O | 41.4 |
| COCC(=O)[C@@H](O)c1ccc(OC)cc1 | 53.7 |
| CO[C@@](O)(COc1ccccc1)[C@@H]1CO1 | 70.1 |

C10H10O2 (±0.2 kcal/mol)

| isomer | ΔH relative to the lowest isomer listed (kcal/mol) |
| --- | --- |
| O=C(/C=C/c1ccccc1)CO | 0.0 |
| O=C(/C=C\c1ccccc1)CO | 5.1 |

C11H17BN2O5 (±0.3 kcal/mol)

| isomer | ΔH relative to the lowest isomer listed (kcal/mol) |
| --- | --- |
| CO[C@@]1(/N=C/c2cocn2)C[C@@H](CCO)[C@@H]1B(O)O | 0.0 |
| CO[C@@]1(/N=C/c2cocn2)C[C@@H](CCO)[C@H]1B(O)O | 2.8 |
| CO[C@@]1(/N=C/c2cocn2)C[C@H](CCO)[C@H]1B(O)O | 4.5 |
| CO[C@@]1(/N=C/c2cocn2)C[C@H](CCO)[C@@H]1B(O)O | 8.5 |

C7H11NS (±0.19 kcal/mol)

| isomer | ΔH relative to the lowest isomer listed (kcal/mol) |
| --- | --- |
| C#C[C@@H]1CCC[C@@H](S)N1 | 0.0 |
| C#C[C@@H]1CCC[C@H](S)N1 | 1.9 |

C6H11N3O2 (±0.5 kcal/mol)

| isomer | ΔH relative to the lowest isomer listed (kcal/mol) |
| --- | --- |
| CC(=O)N[C@@H]1CC(=O)N(N)C1 | 0.0 |
| CC(=O)OCCCCN=[N+]=[N-] | 35.5 |